Isomers (calculated, isolated molecules, 298.15 K, ±1.1 kJ/mol)

**C14H23BN2O2**

| isomer | enthalpy above the lowest of these (kJ/mol) |
| --- | --- |
| C[C@]1(CCCc2ccncc2)CC[C@H](B(O)O)CN1 | 0 |
| C[C@]1(CCCc2ccncc2)CC[C@@H](B(O)O)CN1 | 0 |

**C8H14ClNOS**

| isomer | enthalpy above the lowest of these (kJ/mol) |
| --- | --- |
| C=C[C@H]1CSC[C@@H](Cl)[C@@]1(N)OC | 6 |
| C=C[C@H]1CSC[C@H](Cl)[C@@]1(N)OC | 3 |
| C=C[C@H]1CSC[C@H](Cl)[C@]1(N)OC | 1 |
| C=C[C@H]1CSC[C@@H](Cl)[C@]1(N)OC | 0 |